# Calculated reaction thermochemistry (gas phase, 298.15 K, ±2 to 4 kJ/mol)

reaction	type	reaction enthalpy (kJ/mol)
OCC(Cl)PCCF + hydrogen chloride (Cl) -> OCCPCCF + chlorine (ClCl)	reverse of the chlorination of a saturated carbon	123
CCF + CPCCO -> OCCPCCF + methane (C)	reverse of the exchange of groups with methane	-5
C=CPCCF + water (O) -> OCCPCCF	reverse of the loss of water	-36
O=CCPCCF + hydrogen ([H][H]) -> OCCPCCF	reverse of the loss of hydrogen from the alcohol	-63
OC(Cl)C1C2C(Cl)C12 + hydrogen chloride (Cl) -> OCC1C2C(Cl)C12 + chlorine (ClCl)	reverse of the chlorination of a saturated carbon	130
C=C1C2C(Cl)C12 + water (O) -> OCC1C2C(Cl)C12	reverse of the loss of water	-61
O=CC1C2C(Cl)C12 + hydrogen ([H][H]) -> OCC1C2C(Cl)C12	reverse of the loss of hydrogen from the alcohol	-71
OCC1CC1CCl -> OCC1C2C(Cl)C12 + hydrogen ([H][H])	reverse of the opening of the four-membered ring with hydrogen	197
Cc1ccc(C2C(=O)NC(=O)C2(O)Cl)cc1 + hydrogen chloride (Cl) -> Cc1ccc(C2C(=O)NC(=O)C2O)cc1 + chlorine (ClCl)	reverse of the chlorination of a saturated carbon	128
Cc1ccc(C2C(=O)NC(=O)C2O)c(Cl)c1 + hydrogen chloride (Cl) -> Cc1ccc(C2C(=O)NC(=O)C2O)cc1 + chlorine (ClCl)	reverse of the chlorination of the aromatic ring	127
Cc1ccc(C2C(=O)NC(=O)C2O)cc1Cl + hydrogen chloride (Cl) -> Cc1ccc(C2C(=O)NC(=O)C2O)cc1 + chlorine (ClCl)	reverse of the chlorination of the aromatic ring	125
Cc1ccc(C2C(=O)NC(=O)C2=O)cc1 + hydrogen ([H][H]) -> Cc1ccc(C2C(=O)NC(=O)C2O)cc1	reverse of the loss of hydrogen from the alcohol	-97
C=CN(C)CC(F)F + COc1ccc(C)cc1 -> COc1ccc(C=CN(C)CC(F)F)cc1 + methane (C)	reverse of the exchange of groups with methane	-28
CC(F)F + COc1ccc(C=CN(C)C)cc1 -> COc1ccc(C=CN(C)CC(F)F)cc1 + methane (C)	reverse of the exchange of groups with methane	-7
COc1ccc(C=CN(C)CC(F)F)cc1Cl + hydrogen chloride (Cl) -> COc1ccc(C=CN(C)CC(F)F)cc1 + chlorine (ClCl)	reverse of the chlorination of the aromatic ring	117
COc1ccc(C2CC=CCC2N(C)CC(F)F)cc1 -> COc1ccc(C=CN(C)CC(F)F)cc1 + 1,3-butadiene (C=CC=C)	reverse of the Diels-Alder reaction with 1,3-butadiene	128